## Enthalpies of isomers (calculated, isolated molecules, 298.15 K)

### C15H11NO2 (±0.8 kcal/mol)

isomer	enthalpy above the lowest of these (kcal/mol)
C#CCc1cccc(-c2ccc([N+](=O)[O-])cc2)c1	125.6
O=C(Cc1ccccc1)c1onc2ccccc12	66.1
N#CCOC(=O)c1cccc(-c2ccccc2)c1	30.2
NC(=O)c1ccc2cc(-c3ccccc3)oc2c1	14.8
O=C(O)c1ccc2c(-c3ccccc3)c[nH]c2c1	5.2
O=C(O)c1cccc2cc(-c3ccccc3)[nH]c12	0.0

### C11H9F3O2 (±0.3 kcal/mol)

isomer	enthalpy above the lowest of these (kcal/mol)
O=C(O)[C@H]1C[C@H]1c1ccc(C(F)(F)F)cc1	1.2
O=C(O)[C@H]1C[C@@H]1c1ccc(C(F)(F)F)cc1	0.0